**Computed conformers (isolated molecules, atoms numbered as in the SMILES, hydrogens last, from a machine-learned potential, ±0.004 eV)**

N#C[C@H]1C[C@H](N)[C@@]23NCNC[C@@]2(B(O)O)SCO[C@@H]3C1:

conformer: shape, energy above the lowest (eV)
1: C4-C5-N6-H25 34°; C11-C12-B13-O14 27°; C12-B13-O14-H33 174°; C12-B13-O15-H34 -10°; hydrogen bond N6-H···N10 2.03 Å; hydrogen bond O15-H···O18 1.74 Å, 0.000
2: C4-C5-N6-H25 -83°; C11-C12-B13-O14 -91°; C12-B13-O14-H33 177°; C12-B13-O15-H34 8°; hydrogen bond N6-H···N10 2.04 Å; hydrogen bond N8-H···O14 2.14 Å, 0.009
3: C4-C5-N6-H25 -53°; C11-C12-B13-O14 80°; C12-B13-O14-H33 7°; C12-B13-O15-H34 177°; hydrogen bond N6-H···N10 2.01 Å; hydrogen bond N8-H···O15 2.10 Å, 0.054
4: C4-C5-N6-H25 38°; C11-C12-B13-O14 81°; C12-B13-O14-H33 -172°; C12-B13-O15-H34 -179°; hydrogen bond N6-H···N10 2.04 Å; hydrogen bond N8-H···O15 2.13 Å, 0.309

(4-pyridyl)cyclopropane, c1cc(C2CC2)ccn1:

1: C2-C3-C4-C5 -145°, 0.000
2: C2-C3-C4-C5 -56°, 0.067

N[C@H](C(=O)NCCCl)c1ccco1:

1: H14-N1-C2-C3 157°; N1-C2-C3-O4 163°; C2-C3-N5-C6 177°; C3-N5-C6-C7 -78°; N5-C6-C7-Cl8 -62°; hydrogen bond N5-H···N1 2.14 Å, 0.000
2: H14-N1-C2-C3 85°; N1-C2-C3-O4 -172°; C2-C3-N5-C6 173°; C3-N5-C6-C7 -78°; N5-C6-C7-Cl8 -64°, 0.003
3: H14-N1-C2-C3 81°; N1-C2-C3-O4 -165°; C2-C3-N5-C6 -177°; C3-N5-C6-C7 75°; N5-C6-C7-Cl8 63°, 0.007
4: H14-N1-C2-C3 -159°; N1-C2-C3-O4 -172°; C2-C3-N5-C6 174°; C3-N5-C6-C7 -79°; N5-C6-C7-Cl8 -63°, 0.013
5: H14-N1-C2-C3 79°; N1-C2-C3-O4 14°; C2-C3-N5-C6 174°; C3-N5-C6-C7 -81°; N5-C6-C7-Cl8 -61°, 0.019

CSCNc1cccc(C(F)(F)F)c1:

1: C1-S2-C3-N4 71°; S2-C3-N4-C5 176°; C3-N4-C5-C6 -165°; C8-C9-C10-F11 -145°, 0.000
2: C1-S2-C3-N4 71°; S2-C3-N4-C5 175°; C3-N4-C5-C6 -165°; C8-C9-C10-F11 150°, 0.001
3: C1-S2-C3-N4 -60°; S2-C3-N4-C5 -83°; C3-N4-C5-C6 16°; C8-C9-C10-F11 -151°, 0.006
4: C1-S2-C3-N4 -70°; S2-C3-N4-C5 -175°; C3-N4-C5-C6 -19°; C8-C9-C10-F11 151°, 0.008
5: C1-S2-C3-N4 60°; S2-C3-N4-C5 82°; C3-N4-C5-C6 166°; C8-C9-C10-F11 -28°, 0.009

CC(=O)C[C@H]1CC[C@H]1C1CCC1:

1: C1-C2-C4-C5 175°; C2-C4-C5-C6 -178°; C7-C8-C9-C10 -179°, 0.000
2: C1-C2-C4-C5 167°; C2-C4-C5-C6 175°; C7-C8-C9-C10 -77°, 0.036
3: C1-C2-C4-C5 162°; C2-C4-C5-C6 -177°; C7-C8-C9-C10 -63°, 0.043
4: C1-C2-C4-C5 -178°; C2-C4-C5-C6 76°; C7-C8-C9-C10 -180°, 0.052
5: C1-C2-C4-C5 -175°; C2-C4-C5-C6 76°; C7-C8-C9-C10 40°, 0.079

CC(=O)C[C@H]1CC[C@@H]1C1CCC1:

1: C1-C2-C4-C5 160°; C2-C4-C5-C6 175°; C7-C8-C9-C10 172°, 0.000
2: C1-C2-C4-C5 -176°; C2-C4-C5-C6 69°; C7-C8-C9-C10 74°, 0.005
3: C1-C2-C4-C5 -66°; C2-C4-C5-C6 -172°; C7-C8-C9-C10 68°, 0.012
4: C1-C2-C4-C5 -176°; C2-C4-C5-C6 71°; C7-C8-C9-C10 -52°, 0.023
5: C1-C2-C4-C5 -175°; C2-C4-C5-C6 70°; C7-C8-C9-C10 -54°, 0.025